Conformers of CC(C)COC(=N)CCCl (computed, gas phase, atoms numbered as in the SMILES, hydrogens last, ±0.4 kJ/mol)

| conformer | shape | ΔE (kJ/mol) |
| --- | --- | --- |
| 1 | C1-C2-C4-O5 174°; C2-C4-O5-C6 -178°; C4-O5-C6-N7 -3°; O5-C6-C8-C9 -55°; C6-C8-C9-Cl10 -62° | 0.0 |
| 2 | C1-C2-C4-O5 -62°; C2-C4-O5-C6 179°; C4-O5-C6-N7 4°; O5-C6-C8-C9 54°; C6-C8-C9-Cl10 61° | 0.9 |
| 3 | C1-C2-C4-O5 -176°; C2-C4-O5-C6 -178°; C4-O5-C6-N7 0°; O5-C6-C8-C9 -60°; C6-C8-C9-Cl10 -179° | 1.1 |
| 4 | C1-C2-C4-O5 178°; C2-C4-O5-C6 -83°; C4-O5-C6-N7 0°; O5-C6-C8-C9 -60°; C6-C8-C9-Cl10 -178° | 2.1 |
| 5 | C1-C2-C4-O5 62°; C2-C4-O5-C6 -180°; C4-O5-C6-N7 0°; O5-C6-C8-C9 -60°; C6-C8-C9-Cl10 -180° | 2.3 |